One bond to hydrogen stretched or pressed, calculated positions (Å) and forces (eV/Å, ±0.009). Atoms in the order of the SMILES, hydrogens last

| molecule | bond | relaxed length (Å) | length (Å) | force on H, away from its neighbour (eV/Å) | energy above the relaxed shape (eV) |
| --- | --- | --- | --- | --- | --- |
| C=CNC(=S)N[C@@H]1CO1 | N6–H14 | 1.01 | 1.11 | -3.32 | 0.18 |

# C=CNC(=S)N[C@@H]1CO1

Positions:
C1 -3.10 0.00 -0.84
C2 -2.18 -0.82 -0.33
N3 -0.88 -0.41 -0.04
C4 0.05 -1.19 0.56
S5 -0.19 -2.74 1.11
N6 1.26 -0.56 0.71
C7 1.69 0.46 -0.17
C8 2.53 1.53 0.34
O9 1.15 1.76 0.06
H10 -4.09 -0.37 -1.05
H11 -2.89 1.04 -1.05
H12 -2.37 -1.86 -0.11
H13 -0.67 0.56 -0.16
H14 2.04 -1.21 1.17
H15 1.72 0.20 -1.23
H16 2.79 1.52 1.39
H17 3.22 2.03 -0.33

Forces:
C1 0.04 -0.01 0.01
C2 -0.05 0.01 -0.01
N3 0.02 0.01 0.00
C4 0.13 -0.07 0.03
S5 -0.02 -0.01 0.01
N6 2.22 -1.76 1.36
C7 0.05 -0.06 -0.02
C8 0.02 0.01 0.01
O9 -0.03 0.02 0.01
H10 -0.01 -0.01 0.00
H11 0.00 0.01 0.01
H12 0.01 0.00 0.00
H13 0.01 0.02 -0.01
H14 -2.38 1.85 -1.40
H15 0.01 0.00 0.01
H16 -0.01 -0.01 0.00
H17 0.00 0.01 -0.01